Computed torsional profiles (isolated molecules, the rest relaxed at each angle, atoms numbered as in the SMILES, hydrogens last, machine-learned potential, ±0.4 kJ/mol)

FCC/C=C/Br:

{"c2_c3_c4_c5_angle_degrees": -165, "relative_energy_kj_per_mol": 7}
{"c2_c3_c4_c5_angle_degrees": -150, "relative_energy_kj_per_mol": 3}
{"c2_c3_c4_c5_angle_degrees": -135, "relative_energy_kj_per_mol": 1}
{"c2_c3_c4_c5_angle_degrees": -120, "relative_energy_kj_per_mol": 0}
{"c2_c3_c4_c5_angle_degrees": -105, "relative_energy_kj_per_mol": 1}
{"c2_c3_c4_c5_angle_degrees": -90, "relative_energy_kj_per_mol": 3}
{"c2_c3_c4_c5_angle_degrees": -75, "relative_energy_kj_per_mol": 5}
{"c2_c3_c4_c5_angle_degrees": -60, "relative_energy_kj_per_mol": 7}
{"c2_c3_c4_c5_angle_degrees": -45, "relative_energy_kj_per_mol": 6}
{"c2_c3_c4_c5_angle_degrees": -30, "relative_energy_kj_per_mol": 5}
{"c2_c3_c4_c5_angle_degrees": -15, "relative_energy_kj_per_mol": 3}
{"c2_c3_c4_c5_angle_degrees": 0, "relative_energy_kj_per_mol": 3}
{"c2_c3_c4_c5_angle_degrees": 15, "relative_energy_kj_per_mol": 3}
{"c2_c3_c4_c5_angle_degrees": 30, "relative_energy_kj_per_mol": 5}
{"c2_c3_c4_c5_angle_degrees": 45, "relative_energy_kj_per_mol": 6}
{"c2_c3_c4_c5_angle_degrees": 60, "relative_energy_kj_per_mol": 7}
{"c2_c3_c4_c5_angle_degrees": 75, "relative_energy_kj_per_mol": 5}
{"c2_c3_c4_c5_angle_degrees": 90, "relative_energy_kj_per_mol": 3}
{"c2_c3_c4_c5_angle_degrees": 105, "relative_energy_kj_per_mol": 1}
{"c2_c3_c4_c5_angle_degrees": 120, "relative_energy_kj_per_mol": 0}
{"c2_c3_c4_c5_angle_degrees": 135, "relative_energy_kj_per_mol": 1}
{"c2_c3_c4_c5_angle_degrees": 150, "relative_energy_kj_per_mol": 3}
{"c2_c3_c4_c5_angle_degrees": 165, "relative_energy_kj_per_mol": 7}
{"c2_c3_c4_c5_angle_degrees": 180, "relative_energy_kj_per_mol": 9}

CP(C)[C@@H]1COC1=O:

{"c1_p2_c4_c5_angle_degrees": -165, "relative_energy_kj_per_mol": 8}
{"c1_p2_c4_c5_angle_degrees": -150, "relative_energy_kj_per_mol": 13}
{"c1_p2_c4_c5_angle_degrees": -135, "relative_energy_kj_per_mol": 15}
{"c1_p2_c4_c5_angle_degrees": -120, "relative_energy_kj_per_mol": 12}
{"c1_p2_c4_c5_angle_degrees": -105, "relative_energy_kj_per_mol": 8}
{"c1_p2_c4_c5_angle_degrees": -90, "relative_energy_kj_per_mol": 5}
{"c1_p2_c4_c5_angle_degrees": -75, "relative_energy_kj_per_mol": 7}
{"c1_p2_c4_c5_angle_degrees": -60, "relative_energy_kj_per_mol": 12}
{"c1_p2_c4_c5_angle_degrees": -45, "relative_energy_kj_per_mol": 19}
{"c1_p2_c4_c5_angle_degrees": -30, "relative_energy_kj_per_mol": 24}
{"c1_p2_c4_c5_angle_degrees": -15, "relative_energy_kj_per_mol": 24}
{"c1_p2_c4_c5_angle_degrees": 0, "relative_energy_kj_per_mol": 21}
{"c1_p2_c4_c5_angle_degrees": 15, "relative_energy_kj_per_mol": 16}
{"c1_p2_c4_c5_angle_degrees": 30, "relative_energy_kj_per_mol": 11}
{"c1_p2_c4_c5_angle_degrees": 45, "relative_energy_kj_per_mol": 8}
{"c1_p2_c4_c5_angle_degrees": 60, "relative_energy_kj_per_mol": 11}
{"c1_p2_c4_c5_angle_degrees": 75, "relative_energy_kj_per_mol": 17}
{"c1_p2_c4_c5_angle_degrees": 90, "relative_energy_kj_per_mol": 21}
{"c1_p2_c4_c5_angle_degrees": 105, "relative_energy_kj_per_mol": 22}
{"c1_p2_c4_c5_angle_degrees": 120, "relative_energy_kj_per_mol": 17}
{"c1_p2_c4_c5_angle_degrees": 135, "relative_energy_kj_per_mol": 9}
{"c1_p2_c4_c5_angle_degrees": 150, "relative_energy_kj_per_mol": 3}
{"c1_p2_c4_c5_angle_degrees": 165, "relative_energy_kj_per_mol": 0}
{"c1_p2_c4_c5_angle_degrees": 180, "relative_energy_kj_per_mol": 3}

Clc1ccc(C2=NCCO2)cc1:

{"c4_c5_c6_n7_angle_degrees": -165, "relative_energy_kj_per_mol": 1}
{"c4_c5_c6_n7_angle_degrees": -150, "relative_energy_kj_per_mol": 4}
{"c4_c5_c6_n7_angle_degrees": -135, "relative_energy_kj_per_mol": 10}
{"c4_c5_c6_n7_angle_degrees": -120, "relative_energy_kj_per_mol": 16}
{"c4_c5_c6_n7_angle_degrees": -105, "relative_energy_kj_per_mol": 22}
{"c4_c5_c6_n7_angle_degrees": -90, "relative_energy_kj_per_mol": 25}
{"c4_c5_c6_n7_angle_degrees": -75, "relative_energy_kj_per_mol": 22}
{"c4_c5_c6_n7_angle_degrees": -60, "relative_energy_kj_per_mol": 17}
{"c4_c5_c6_n7_angle_degrees": -45, "relative_energy_kj_per_mol": 10}
{"c4_c5_c6_n7_angle_degrees": -30, "relative_energy_kj_per_mol": 5}
{"c4_c5_c6_n7_angle_degrees": -15, "relative_energy_kj_per_mol": 1}
{"c4_c5_c6_n7_angle_degrees": 0, "relative_energy_kj_per_mol": 0}
{"c4_c5_c6_n7_angle_degrees": 15, "relative_energy_kj_per_mol": 1}
{"c4_c5_c6_n7_angle_degrees": 30, "relative_energy_kj_per_mol": 5}
{"c4_c5_c6_n7_angle_degrees": 45, "relative_energy_kj_per_mol": 10}
{"c4_c5_c6_n7_angle_degrees": 60, "relative_energy_kj_per_mol": 17}
{"c4_c5_c6_n7_angle_degrees": 75, "relative_energy_kj_per_mol": 22}
{"c4_c5_c6_n7_angle_degrees": 90, "relative_energy_kj_per_mol": 25}
{"c4_c5_c6_n7_angle_degrees": 105, "relative_energy_kj_per_mol": 22}
{"c4_c5_c6_n7_angle_degrees": 120, "relative_energy_kj_per_mol": 16}
{"c4_c5_c6_n7_angle_degrees": 135, "relative_energy_kj_per_mol": 10}
{"c4_c5_c6_n7_angle_degrees": 150, "relative_energy_kj_per_mol": 4}
{"c4_c5_c6_n7_angle_degrees": 165, "relative_energy_kj_per_mol": 1}
{"c4_c5_c6_n7_angle_degrees": 180, "relative_energy_kj_per_mol": 0}

C#CCCN=C=N:

{"c3_c4_n5_c6_angle_degrees": -165, "relative_energy_kj_per_mol": 6}
{"c3_c4_n5_c6_angle_degrees": -150, "relative_energy_kj_per_mol": 4}
{"c3_c4_n5_c6_angle_degrees": -135, "relative_energy_kj_per_mol": 3}
{"c3_c4_n5_c6_angle_degrees": -120, "relative_energy_kj_per_mol": 2}
{"c3_c4_n5_c6_angle_degrees": -105, "relative_energy_kj_per_mol": 0}
{"c3_c4_n5_c6_angle_degrees": -90, "relative_energy_kj_per_mol": 0}
{"c3_c4_n5_c6_angle_degrees": -75, "relative_energy_kj_per_mol": 1}
{"c3_c4_n5_c6_angle_degrees": -60, "relative_energy_kj_per_mol": 3}
{"c3_c4_n5_c6_angle_degrees": -45, "relative_energy_kj_per_mol": 5}
{"c3_c4_n5_c6_angle_degrees": -30, "relative_energy_kj_per_mol": 6}
{"c3_c4_n5_c6_angle_degrees": -15, "relative_energy_kj_per_mol": 6}
{"c3_c4_n5_c6_angle_degrees": 0, "relative_energy_kj_per_mol": 5}
{"c3_c4_n5_c6_angle_degrees": 15, "relative_energy_kj_per_mol": 6}
{"c3_c4_n5_c6_angle_degrees": 30, "relative_energy_kj_per_mol": 6}
{"c3_c4_n5_c6_angle_degrees": 45, "relative_energy_kj_per_mol": 5}
{"c3_c4_n5_c6_angle_degrees": 60, "relative_energy_kj_per_mol": 3}
{"c3_c4_n5_c6_angle_degrees": 75, "relative_energy_kj_per_mol": 1}
{"c3_c4_n5_c6_angle_degrees": 90, "relative_energy_kj_per_mol": 0}
{"c3_c4_n5_c6_angle_degrees": 105, "relative_energy_kj_per_mol": 0}
{"c3_c4_n5_c6_angle_degrees": 120, "relative_energy_kj_per_mol": 2}
{"c3_c4_n5_c6_angle_degrees": 135, "relative_energy_kj_per_mol": 3}
{"c3_c4_n5_c6_angle_degrees": 150, "relative_energy_kj_per_mol": 4}
{"c3_c4_n5_c6_angle_degrees": 165, "relative_energy_kj_per_mol": 6}
{"c3_c4_n5_c6_angle_degrees": 180, "relative_energy_kj_per_mol": 6}

FC(F)(F)/C=C/CBr:

{"c5_c6_c7_br8_angle_degrees": -165, "relative_energy_kj_per_mol": 10}
{"c5_c6_c7_br8_angle_degrees": -150, "relative_energy_kj_per_mol": 6}
{"c5_c6_c7_br8_angle_degrees": -135, "relative_energy_kj_per_mol": 2}
{"c5_c6_c7_br8_angle_degrees": -120, "relative_energy_kj_per_mol": 0}
{"c5_c6_c7_br8_angle_degrees": -105, "relative_energy_kj_per_mol": 1}
{"c5_c6_c7_br8_angle_degrees": -90, "relative_energy_kj_per_mol": 4}
{"c5_c6_c7_br8_angle_degrees": -75, "relative_energy_kj_per_mol": 8}
{"c5_c6_c7_br8_angle_degrees": -60, "relative_energy_kj_per_mol": 10}
{"c5_c6_c7_br8_angle_degrees": -45, "relative_energy_kj_per_mol": 9}
{"c5_c6_c7_br8_angle_degrees": -30, "relative_energy_kj_per_mol": 6}
{"c5_c6_c7_br8_angle_degrees": -15, "relative_energy_kj_per_mol": 3}
{"c5_c6_c7_br8_angle_degrees": 0, "relative_energy_kj_per_mol": 2}
{"c5_c6_c7_br8_angle_degrees": 15, "relative_energy_kj_per_mol": 3}
{"c5_c6_c7_br8_angle_degrees": 30, "relative_energy_kj_per_mol": 6}
{"c5_c6_c7_br8_angle_degrees": 45, "relative_energy_kj_per_mol": 9}
{"c5_c6_c7_br8_angle_degrees": 60, "relative_energy_kj_per_mol": 10}
{"c5_c6_c7_br8_angle_degrees": 75, "relative_energy_kj_per_mol": 8}
{"c5_c6_c7_br8_angle_degrees": 90, "relative_energy_kj_per_mol": 4}
{"c5_c6_c7_br8_angle_degrees": 105, "relative_energy_kj_per_mol": 1}
{"c5_c6_c7_br8_angle_degrees": 120, "relative_energy_kj_per_mol": 0}
{"c5_c6_c7_br8_angle_degrees": 135, "relative_energy_kj_per_mol": 2}
{"c5_c6_c7_br8_angle_degrees": 150, "relative_energy_kj_per_mol": 6}
{"c5_c6_c7_br8_angle_degrees": 165, "relative_energy_kj_per_mol": 10}
{"c5_c6_c7_br8_angle_degrees": 180, "relative_energy_kj_per_mol": 12}